Calculated positions (Å) and forces (kcal/mol/Å, ±0.2), one bond to hydrogen stretched or pressed. Atoms in the order of the SMILES, hydrogens last

molecule	bond	relaxed length (Å)	length (Å)	force on H, away from its neighbour (kcal/mol/Å)	energy above the relaxed shape (kcal/mol)
OCc1ccc(Br)s1	C5–H13	1.078	0.991	91.8	3.6
C=C(C)/C(C)=C/CO	C1–H10	1.080	1.296	-98.4	13.0
CC(=O)/C=C\ON=O	C4–H12	1.080	0.950	155.2	8.9
COP(=O)(OC)O/C=C/CN	C6–H16	1.088	0.957	149.2	8.6
C=C[C@H](S/C=C/C1CC1)S(C)(=O)=O	C3–H17	1.092	1.310	-90.0	12.1
C=C(/C=C/C#N)c1ccc([N+](=O)[O-])cc1	C9–H21	1.079	1.187	-66.2	4.0
COCNC(C)=O	C1–H8	1.086	1.411	-106.0	23.3
C=CO[C@H](/C=C/CO)[C@H]1CO1	C4–H15	1.096	1.423	-97.4	21.8

**OCc1ccc(Br)s1**

atom	x (Å)	y (Å)	z (Å)	Fx (kcal/mol/Å)	Fy (kcal/mol/Å)	Fz (kcal/mol/Å)
O1	1.007	0.025	2.532	0.5	0.2	-0.1
C2	-0.208	0.280	1.847	-0.5	0.1	0.2
C3	-0.143	-0.046	0.390	-0.3	0.7	0.6
C4	-0.379	0.792	-0.664	0.2	-1.2	0.1
C5	-0.245	0.159	-1.932	11.7	-39.3	78.5
C6	0.097	-1.153	-1.794	0.1	-0.8	2.1
Br7	0.401	-2.379	-3.169	0.0	0.2	0.0
S8	0.259	-1.631	-0.154	0.2	-0.8	-0.2
H9	1.709	0.489	2.069	-0.2	-0.2	0.1
H10	-0.954	-0.333	2.351	0.1	0.1	-0.1
H11	-0.512	1.326	1.945	0.1	-0.3	-0.1
H12	-0.648	1.830	-0.535	0.0	0.0	0.1
H13	-0.374	0.603	-2.809	-12.0	41.3	-81.1

**C=C(C)/C(C)=C/CO**

atom	x (Å)	y (Å)	z (Å)	Fx (kcal/mol/Å)	Fy (kcal/mol/Å)	Fz (kcal/mol/Å)
C1	2.145	-0.863	-1.009	-35.6	-42.8	-67.1
C2	1.405	-0.229	-0.086	-3.5	-2.7	-4.3
C3	2.082	0.500	1.041	1.5	-0.6	-0.8
C4	-0.068	-0.234	-0.150	-1.2	-0.1	0.0
C5	-0.721	-0.974	-1.282	-1.0	0.4	-0.2
C6	-0.796	0.406	0.785	0.3	0.0	-0.5
C7	-2.298	0.473	0.800	0.1	-0.6	0.6
O8	-2.839	1.261	-0.259	0.2	0.7	-0.4
H9	3.224	-0.857	-0.950	-0.9	-2.2	-3.4
H10	1.613	-1.501	-2.004	41.6	48.0	75.1
H11	3.162	0.408	0.953	-0.3	0.2	0.4
H12	1.782	0.099	2.009	0.0	-0.4	0.0
H13	1.828	1.560	1.035	0.0	0.0	-0.3
H14	-1.801	-0.892	-1.243	-0.4	0.2	0.4
H15	-0.443	-2.028	-1.264	-0.2	0.0	0.0
H16	-0.396	-0.569	-2.241	-0.4	-0.1	0.4
H17	-0.285	0.931	1.581	-0.1	0.1	0.1
H18	-2.635	0.859	1.765	0.1	0.0	-0.2
H19	-2.735	-0.516	0.674	0.0	0.2	0.1
H20	-2.313	2.061	-0.322	-0.2	-0.3	0.0

**CC(=O)/C=C\ON=O**

atom	x (Å)	y (Å)	z (Å)	Fx (kcal/mol/Å)	Fy (kcal/mol/Å)	Fz (kcal/mol/Å)
C1	0.569	-1.144	1.182	0.1	-0.8	0.4
C2	-0.751	-0.436	1.313	2.8	-0.6	-1.6
O3	-1.483	-0.633	2.265	-0.7	0.5	-0.1
C4	-1.187	0.523	0.274	134.3	-62.9	-24.8
C5	-0.547	0.896	-0.839	2.5	-1.6	0.0
O6	0.675	0.422	-1.209	0.0	0.1	-0.4
N7	1.066	1.058	-2.501	-0.5	0.3	0.0
O8	2.100	0.671	-2.836	0.2	-0.2	0.1
H9	0.595	-1.730	0.264	0.0	0.3	0.1
H10	1.384	-0.425	1.120	0.0	0.2	0.0
H11	0.702	-1.791	2.043	0.2	-0.1	0.1
H12	-2.036	0.920	0.432	-138.6	64.8	25.9
H13	-0.969	1.613	-1.532	-0.3	0.1	0.2

**COP(=O)(OC)O/C=C/CN**

atom	x (Å)	y (Å)	z (Å)	Fx (kcal/mol/Å)	Fy (kcal/mol/Å)	Fz (kcal/mol/Å)
C1	0.183	0.480	-3.507	-0.3	-0.1	0.2
O2	0.442	0.638	-2.103	-0.1	0.2	-0.5
P3	0.521	-0.653	-1.221	1.7	-0.3	-0.7
O4	-0.552	-1.626	-1.388	-0.3	-0.3	0.0
O5	1.973	-1.175	-1.514	-2.1	2.7	-1.6
C6	2.347	-2.459	-0.992	-17.3	-12.1	-141.3
O7	0.656	-0.052	0.236	-0.5	0.2	0.9
C8	-0.467	0.071	1.041	0.6	-0.3	-0.6
C9	-0.441	0.841	2.120	0.2	0.5	0.1
C10	-1.631	0.993	3.018	0.1	-0.2	0.6
N11	-2.195	2.342	3.068	0.2	0.4	0.3
H12	1.058	0.060	-3.999	-0.1	0.1	0.1
H13	-0.679	-0.167	-3.657	0.2	0.1	0.0
H14	-0.020	1.472	-3.893	0.1	0.0	0.0
H15	1.583	-3.196	-1.229	0.6	-0.1	-2.3
H16	2.466	-2.400	-0.044	18.3	10.1	147.7
H17	3.285	-2.720	-1.466	-0.5	-0.6	-2.3
H18	-1.315	-0.524	0.728	-0.4	-0.2	0.0
H19	0.459	1.400	2.349	0.1	0.0	0.0
H20	-1.366	0.713	4.038	-0.1	0.0	-0.1
H21	-2.416	0.306	2.700	-0.2	-0.1	-0.2
H22	-1.519	2.987	3.458	-0.2	-0.2	-0.2
H23	-2.388	2.664	2.129	0.0	0.0	-0.2

**C=C[C@H](S/C=C/C1CC1)S(C)(=O)=O**

atom	x (Å)	y (Å)	z (Å)	Fx (kcal/mol/Å)	Fy (kcal/mol/Å)	Fz (kcal/mol/Å)
C1	1.196	-3.216	0.515	-0.7	-1.3	0.8
C2	0.665	-2.108	0.004	6.2	-1.2	-1.2
C3	1.405	-1.220	-0.941	73.9	-24.5	-8.3
S4	1.549	0.499	-0.375	2.3	-1.3	-0.4
C5	-0.110	0.892	0.054	-0.1	-0.1	0.4
C6	-0.404	1.369	1.268	-0.4	-0.2	-0.9
C7	-1.739	1.840	1.660	0.3	-0.3	0.3
C8	-1.845	2.993	2.630	-0.2	0.5	0.0
C9	-2.190	1.611	3.084	-0.3	0.1	0.0
S10	0.644	-1.353	-2.577	5.8	-3.0	-2.2
C11	1.625	-0.305	-3.607	0.1	0.5	0.5
O12	0.832	-2.703	-3.022	-1.3	1.2	0.2
O13	-0.681	-0.803	-2.502	0.0	0.1	1.2
H14	2.198	-3.533	0.259	-0.4	0.6	0.0
H15	0.636	-3.835	1.200	-0.1	0.2	-0.2
H16	-0.341	-1.802	0.256	-0.5	0.6	-0.3
H17	2.635	-1.641	-1.100	-84.7	28.7	10.3
H18	-0.852	0.799	-0.728	-0.3	0.1	-0.1
H19	0.377	1.427	2.020	0.4	-0.1	0.3
H20	-2.501	1.780	0.896	0.0	0.0	-0.1
H21	-2.648	3.697	2.477	0.2	-0.2	0.0
H22	-0.919	3.424	2.980	0.1	0.0	0.1
H23	-1.498	1.108	3.743	-0.1	0.0	0.0
H24	-3.230	1.369	3.242	0.4	0.0	-0.1
H25	2.653	-0.657	-3.593	-0.4	0.1	0.1
H26	1.202	-0.422	-4.602	-0.2	0.0	-0.1
H27	1.549	0.722	-3.267	0.0	-0.3	-0.2

**C=C(/C=C/C#N)c1ccc([N+](=O)[O-])cc1**

atom	x (Å)	y (Å)	z (Å)	Fx (kcal/mol/Å)	Fy (kcal/mol/Å)	Fz (kcal/mol/Å)
C1	2.817	0.690	-0.622	-1.5	0.1	0.1
C2	1.497	0.924	-0.537	1.1	0.2	-0.2
C3	0.950	2.212	-0.943	0.3	-0.3	-0.1
C4	-0.356	2.524	-0.891	0.1	-0.5	0.2
C5	-0.833	3.803	-1.306	-0.1	0.1	0.1
N6	-1.233	4.838	-1.640	-0.1	0.2	-0.1
C7	0.564	-0.118	-0.029	-0.2	-0.4	0.2
C8	-0.021	-1.027	-0.911	-0.6	-0.8	-1.6
C9	-0.892	-2.003	-0.445	-25.9	-40.2	-38.5
C10	-1.169	-2.046	0.912	-1.0	-2.1	-2.3
N11	-2.090	-3.075	1.413	-1.0	-0.9	-0.1
O12	-2.568	-3.851	0.599	0.0	0.1	1.1
O13	-2.321	-3.090	2.613	0.3	0.1	-0.4
C14	-0.609	-1.155	1.813	-0.1	0.2	0.5
C15	0.260	-0.185	1.331	0.2	0.3	0.3
H16	3.491	1.449	-0.991	0.2	0.4	-0.2
H17	3.236	-0.260	-0.325	0.2	-0.3	0.1
H18	1.657	2.947	-1.309	-0.1	0.0	0.1
H19	-1.093	1.819	-0.534	0.1	0.2	-0.1
H20	0.209	-0.970	-1.966	0.1	0.0	0.1
H21	-1.399	-2.790	-1.174	28.0	43.6	41.2
H22	-0.855	-1.229	2.861	0.1	0.0	-0.4
H23	0.710	0.521	2.014	-0.1	-0.1	-0.1

**COCNC(C)=O**

atom	x (Å)	y (Å)	z (Å)	Fx (kcal/mol/Å)	Fy (kcal/mol/Å)	Fz (kcal/mol/Å)
C1	-1.575	-0.792	1.416	-68.8	9.2	48.5
O2	-2.064	-0.518	0.115	-4.2	0.2	9.4
C3	-1.087	-0.688	-0.876	2.8	-0.6	-0.1
N4	-0.059	0.319	-0.849	-0.4	0.2	-0.2
C5	1.169	0.112	-0.282	0.6	-0.3	-0.2
C6	2.080	1.315	-0.305	-0.5	0.2	0.2
O7	1.503	-0.961	0.182	-0.4	0.1	0.2
H8	-2.669	-0.665	2.298	82.7	-9.8	-65.6
H9	-1.166	-1.803	1.473	-5.8	-0.4	3.6
H10	-0.794	-0.086	1.705	-5.9	1.5	4.1
H11	-1.617	-0.632	-1.823	-0.4	-0.1	0.5
H12	-0.586	-1.651	-0.774	0.1	-0.2	-0.3
H13	-0.300	1.250	-1.138	0.0	0.0	0.0
H14	1.589	2.182	0.138	0.1	0.0	-0.1
H15	2.980	1.082	0.252	0.1	-0.1	0.2
H16	2.345	1.564	-1.331	0.0	0.0	-0.2

**C=CO[C@H](/C=C/CO)[C@H]1CO1**

atom	x (Å)	y (Å)	z (Å)	Fx (kcal/mol/Å)	Fy (kcal/mol/Å)	Fz (kcal/mol/Å)
C1	0.993	-1.877	-1.723	0.0	-0.1	0.7
C2	0.392	-0.815	-2.258	-0.2	-3.3	-1.3
O3	0.148	0.389	-1.681	9.6	0.5	10.0
C4	0.678	0.608	-0.384	67.0	-27.6	-1.9
C5	-0.158	-0.012	0.701	9.0	-1.8	-0.3
C6	-1.390	-0.487	0.532	-0.9	-0.6	-1.5
C7	-2.200	-1.074	1.641	0.0	0.6	0.1
O8	-2.571	-2.419	1.369	0.0	0.1	-0.3
C9	0.730	2.099	-0.203	10.2	-4.1	0.0
C10	1.713	2.703	0.692	-0.1	0.8	-0.5
O11	1.873	2.763	-0.728	-1.3	1.5	0.7
H12	1.349	-1.911	-0.705	-0.6	-0.2	-0.7
H13	1.122	-2.752	-2.339	0.0	0.1	-0.5
H14	0.023	-0.819	-3.273	-0.2	0.3	-0.1
H15	2.011	0.112	-0.331	-90.8	35.2	-3.2
H16	0.292	-0.017	1.690	-0.3	0.5	-0.7
H17	-1.835	-0.493	-0.456	-0.2	-0.4	-0.1
H18	-3.139	-0.535	1.753	-0.3	0.1	0.3
H19	-1.653	-0.999	2.586	0.1	0.0	0.0
H20	-1.773	-2.900	1.138	0.2	-0.1	0.1
H21	-0.212	2.607	-0.376	-0.9	-0.6	-0.4
H22	2.427	2.069	1.202	-0.2	-0.6	-0.1
H23	1.487	3.647	1.170	0.0	-0.2	-0.3